# Geometry, computed (isolated molecules, Å, at the energy minimum)

## CP(C)[C@@H](Cl)CCc1ccc(F)cc1, C11H15ClFP

29
CP(C)[C@@H](Cl)CCc1ccc(F)cc1
H 0.757 2.693 0.115
H -0.408 -0.725 -2.370
H -3.440 1.661 2.516
Cl 2.111 0.085 -1.142
H 2.261 -2.467 -2.261
P 0.793 -2.565 -0.292
H 0.511 -0.318 0.509
C -0.570 -0.370 -1.350
H 0.377 3.563 2.419
H -1.786 1.271 -1.991
H -3.075 0.798 0.213
H -0.081 1.666 -1.858
H 2.620 -3.720 0.766
C 0.633 -0.733 -0.492
H -1.425 -0.920 -0.946
H 2.204 -2.257 1.656
C -0.896 1.126 -1.376
C -1.546 2.647 2.568
C -0.166 2.468 0.633
C -0.365 2.956 1.922
C 1.401 -3.059 -1.949
C -2.312 1.400 0.689
C -1.132 1.688 -0.001
H 1.684 -4.110 -1.905
C -2.530 1.875 1.976
F -1.749 3.114 3.812
C 2.354 -2.669 0.658
H 0.606 -2.960 -2.686
H 3.170 -2.139 0.168

Rotational constants (GHz): 0.986, 0.255, 0.249

## CP(C)[C@@H](Cl)CCc1ccc([N+](=O)[O-])cc1, C11H15ClNO2P

31
CP(C)[C@@H](Cl)CCc1ccc([N+](=O)[O-])cc1
H 2.542 -0.438 -0.138
C 0.312 -0.100 3.164
H -0.603 -0.506 -0.362
O -1.084 0.454 5.416
H 1.612 0.268 -2.313
H -0.378 3.202 2.791
C 1.247 0.732 1.089
H 1.407 -1.296 1.765
C 1.980 0.492 -0.202
H -1.042 -1.267 -4.917
P -1.293 -0.484 -2.660
C 0.738 1.999 1.385
Cl 0.715 -2.265 -1.149
H 2.696 1.297 -0.371
H 0.907 2.817 0.696
C -0.348 -1.138 -4.087
C 0.021 2.230 2.549
O -1.378 2.524 4.848
C -0.180 1.169 3.420
C 1.031 0.432 -1.404
C -2.356 -1.928 -2.296
C -0.051 -0.632 -1.295
H 0.133 -0.895 3.870
H 0.122 -2.094 -3.861
H 0.412 -0.422 -4.398
H 0.521 1.394 -1.512
H -2.872 -1.771 -1.349
H -1.786 -2.855 -2.246
N -0.938 1.400 4.655
C 1.024 -0.310 1.989
H -3.110 -2.009 -3.078

Rotational constants (GHz): 0.825, 0.184, 0.180

## CP(C)[C@@H](Cl)CCc1ccncc1, C10H15ClNP

28
CP(C)[C@@H](Cl)CCc1ccncc1
H 0.349 -0.202 -0.701
H -0.557 4.471 -1.302
P 2.211 -1.238 0.407
C 2.120 -2.528 1.705
C -0.060 0.049 1.398
H 2.371 -1.687 -1.970
H 3.104 -2.989 1.793
C -2.219 1.875 -2.293
H -2.722 1.546 -3.194
H 1.877 -2.080 2.667
H -1.697 1.242 2.094
C 2.446 -2.294 -1.069
N -1.642 3.077 -2.352
C -1.553 1.500 -0.017
Cl -0.686 -2.186 -0.032
H -0.431 3.158 0.789
C -1.020 3.495 -1.245
C -1.460 0.644 1.213
H -2.193 -0.160 1.156
H 0.662 0.857 1.539
H -0.046 -0.562 2.303
H 1.717 -3.102 -1.116
H 1.385 -3.296 1.466
H 3.450 -2.716 -1.032
H -2.682 0.091 -1.187
C -2.201 1.060 -1.167
C 0.427 -0.782 0.220
C -0.949 2.756 -0.072

Rotational constants (GHz): 1.122, 0.325, 0.319